Conformers, computed (gas phase, atoms numbered as in the SMILES, hydrogens last, machine-learned potential, ±0.1 kcal/mol):

C/N=C(/CCc1ccccc1)c1ccc(Cl)cc1:

{"conformer": "1", "shape": "N2-C3-C4-C5 55°; C3-C4-C5-C6 64°; C4-C5-C6-C7 -94°; N2-C3-C12-C13 60°", "delta_e_kcal_per_mol": 0.00}
{"conformer": "2", "shape": "N2-C3-C4-C5 129°; C3-C4-C5-C6 -50°; C4-C5-C6-C7 142°; N2-C3-C12-C13 117°", "delta_e_kcal_per_mol": 0.28}
{"conformer": "3", "shape": "N2-C3-C4-C5 126°; C3-C4-C5-C6 -51°; C4-C5-C6-C7 -36°; N2-C3-C12-C13 117°", "delta_e_kcal_per_mol": 0.28}
{"conformer": "4", "shape": "N2-C3-C4-C5 120°; C3-C4-C5-C6 -53°; C4-C5-C6-C7 128°; N2-C3-C12-C13 -61°", "delta_e_kcal_per_mol": 0.38}
{"conformer": "5", "shape": "N2-C3-C4-C5 -60°; C3-C4-C5-C6 -59°; C4-C5-C6-C7 -72°; N2-C3-C12-C13 87°", "delta_e_kcal_per_mol": 0.47}

C/N=C(\CCc1ccccc1)c1ccc(Cl)cc1:

{"conformer": "1", "shape": "N2-C3-C4-C5 106°; C3-C4-C5-C6 -64°; C4-C5-C6-C7 88°; N2-C3-C12-C13 -15°", "delta_e_kcal_per_mol": 0.00}
{"conformer": "2", "shape": "N2-C3-C4-C5 107°; C3-C4-C5-C6 -63°; C4-C5-C6-C7 -90°; N2-C3-C12-C13 165°", "delta_e_kcal_per_mol": 0.02}
{"conformer": "3", "shape": "N2-C3-C4-C5 102°; C3-C4-C5-C6 -63°; C4-C5-C6-C7 89°; N2-C3-C12-C13 -7°", "delta_e_kcal_per_mol": 0.03}
{"conformer": "4", "shape": "N2-C3-C4-C5 93°; C3-C4-C5-C6 179°; C4-C5-C6-C7 81°; N2-C3-C12-C13 -175°", "delta_e_kcal_per_mol": 1.06}

C/N=C(/CCl)C(C)(C)C:

{"conformer": "1", "shape": "N2-C3-C4-Cl5 -106°; N2-C3-C6-C7 74°", "delta_e_kcal_per_mol": 0.00}
{"conformer": "2", "shape": "N2-C3-C4-Cl5 0°; N2-C3-C6-C7 165°", "delta_e_kcal_per_mol": 3.16}